**Computed conformers (gas phase, atoms numbered as in the SMILES, hydrogens last, ±0.4 kJ/mol)**

COC[C@@H](Cl)C(=O)NCC(C)(C)C

conformer,shape,ΔE (kJ/mol)
1,C1-O2-C3-C4 -176°; O2-C3-C4-Cl5 -67°; C3-C4-C6-O7 66°; C4-C6-N8-C9 175°; C6-N8-C9-C10 -99°,0.0
2,C1-O2-C3-C4 -179°; O2-C3-C4-Cl5 -66°; C3-C4-C6-O7 66°; C4-C6-N8-C9 178°; C6-N8-C9-C10 104°,3.8
3,C1-O2-C3-C4 68°; O2-C3-C4-Cl5 58°; C3-C4-C6-O7 65°; C4-C6-N8-C9 179°; C6-N8-C9-C10 101°,8.2
4,C1-O2-C3-C4 121°; O2-C3-C4-Cl5 -65°; C3-C4-C6-O7 71°; C4-C6-N8-C9 177°; C6-N8-C9-C10 105°,10.6
5,C1-O2-C3-C4 165°; O2-C3-C4-Cl5 175°; C3-C4-C6-O7 -49°; C4-C6-N8-C9 -175°; C6-N8-C9-C10 100°,11.0

Cc1ccc([C@@H](CC=O)CC(C)(C)C)cc1

conformer,shape,ΔE (kJ/mol)
1,C4-C5-C6-C7 108°; C5-C6-C7-C8 -161°; C6-C7-C8-O9 6°; C5-C6-C10-C11 76°; C6-C10-C11-C12 -63°,0.0
2,C4-C5-C6-C7 112°; C5-C6-C7-C8 -70°; C6-C7-C8-O9 -13°; C5-C6-C10-C11 67°; C6-C10-C11-C12 170°,0.9
3,C4-C5-C6-C7 112°; C5-C6-C7-C8 -166°; C6-C7-C8-O9 -124°; C5-C6-C10-C11 69°; C6-C10-C11-C12 171°,2.6
4,C4-C5-C6-C7 -74°; C5-C6-C7-C8 -74°; C6-C7-C8-O9 -13°; C5-C6-C10-C11 142°; C6-C10-C11-C12 55°,4.9
5,C4-C5-C6-C7 95°; C5-C6-C7-C8 66°; C6-C7-C8-O9 104°; C5-C6-C10-C11 75°; C6-C10-C11-C12 -63°,7.8